**Reaction enthalpies from bond strengths, computed (isolated molecules, 298.15 K, bond dissociation enthalpies in kJ/mol, ±2 kJ/mol)**

CS(=O)(=O)CC(F)(F)F + O (water) → OC(F)(F)F + CS(C)(=O)=O (dimethyl sulfone)
Broken: C-C in CS(=O)(=O)CC(F)(F)F 405, O-H in O (water) 496
Formed: C-O in OC(F)(F)F 480, C-H in CS(C)(=O)=O (dimethyl sulfone) 438
ΔH = 901 - 918 = -17 kJ/mol